# Calculated isomers (gas phase, 298.15 K)

## C4H7BO5 (±0.2 kcal/mol)

isomer	enthalpy above the lowest of these (kcal/mol)
CC(=O)O[C@H]1O[C@@H]1B(O)O	0.3
CC(=O)O[C@H]1O[C@H]1B(O)O	0.0

## C10H9NO2S (±0.2 kcal/mol)

isomer	enthalpy above the lowest of these (kcal/mol)
C=C(/C=C\S)c1ccc([N+](=O)[O-])cc1	0.8
C=C(/C=C/S)c1ccc([N+](=O)[O-])cc1	0.0

## C5H10O3S (±0.4 kcal/mol)

isomer	enthalpy above the lowest of these (kcal/mol)
CSC(O)(O)C[C@H]1CO1	38.9
C=CC(O)(O)C[S@](C)=O	38.2
CSCC(O)(O)C(C)=O	10.1
CSC(O)(O)CC(C)=O	9.2
CC(=O)CCC(O)(O)S	6.3
CS[C@H](O)CCC(=O)O	0.0

## C5H11N (±0.3 kcal/mol)

isomer	enthalpy above the lowest of these (kcal/mol)
NCCC1CC1	13.0
C=CCCCN	7.1
C=C(C)CCN	3.2
CCC/C=N/C	2.7
CC/C=N/CC	0.7
CC/C(C)=N/C	0.0

## C14H21N3O2 (±0.3 kcal/mol)

isomer	enthalpy above the lowest of these (kcal/mol)
C1Cc2[nH]nnc2[C@H](OC[C@@]23CCC[C@H]2OCC3)C1	14.8
C1Cc2[nH]nnc2[C@H](OC[C@]23CCC[C@H]2OCC3)C1	1.7
C1Cc2[nH]nnc2[C@H](OC[C@@]23CCC[C@@H]2OCC3)C1	0.0

## C8H14N6S (±0.7 kcal/mol)

isomer	enthalpy above the lowest of these (kcal/mol)
C#C[C@H](NC)NCSc1nc(CN)n[nH]1	39.0
CN[C@H]1CSC[C@@H]1/C=N/c1nnnn1C	24.5
c1nncn1CN[C@H]1N[C@@H]2CCS[C@@H]2N1	0.0

## C8H18O3Si (±0.2 kcal/mol)

isomer	enthalpy above the lowest of these (kcal/mol)
CO[C@](O)(C[Si](C)(C)C)[C@@H]1CO1	1.8
CO[C@](O)(C[Si](C)(C)C)[C@H]1CO1	0.0

## C9H13NO3 (±0.6 kcal/mol)

isomer	enthalpy above the lowest of these (kcal/mol)
C=CC[C@H](C=C)OC/C=C/[N+](=O)[O-]	132.6
CC(=O)N/C=C\[C@H]1C[C@@H]1OC(C)=O	26.7
COC(=O)c1nc(C(C)(C)C)co1	21.4
CC(=O)N[C@H]1C(=O)OC[C@H]1C1CC1	19.4
COc1ccc(CC(N)(O)O)cc1	17.0
C=CCCC(=O)/C=C(/O)NC(C)=O	15.7
CC(C)CC(=O)OC(=O)CCC#N	9.5
CC(=O)[C@H]1C[C@H](C(N)=O)CCC1=O	0.0